Computed forces (kJ/mol/nm, ±9) and positions (nm), distorted molecules. Atoms in the order of the SMILES, hydrogens last

NCCC(=O)/C=C\B(O)O

Energy above the relaxed shape: 257.6 kJ/mol

N1: force (3986, 1639, -2118); at (0.1359, 0.1233, -0.2235)
C2: force (-3364, -4064, 1536); at (0.1305, -0.0142, -0.2170)
C3: force (604, -4355, -1350); at (-0.0226, -0.0414, -0.1821)
C4: force (4081, -10458, -1649); at (-0.0532, 0.0009, -0.0435)
O5: force (-5702, 9746, 2450); at (-0.1146, 0.0920, -0.0271)
C6: force (1129, 886, -3006); at (-0.0205, -0.1055, 0.0603)
C7: force (1, 1483, 4761); at (-0.0367, -0.0916, 0.1865)
B8: force (1677, -3976, 2890); at (-0.0912, 0.0324, 0.2722)
O9: force (998, -1701, -3788); at (-0.0702, 0.0104, 0.4142)
O10: force (-1313, 2475, 2890); at (-0.1552, 0.1361, 0.2340)
H11: force (-788, 492, 1586); at (0.1058, 0.1761, -0.1476)
H12: force (-1241, 92, 41); at (0.2356, 0.1508, -0.2390)
H13: force (622, 501, -158); at (0.1408, -0.0666, -0.3119)
H14: force (-52, 1753, -1162); at (0.1814, -0.0838, -0.1364)
H15: force (25, 1356, -782); at (-0.0986, -0.0044, -0.2464)
H16: force (1169, 2633, 1221); at (-0.0513, -0.1619, -0.2037)
H17: force (202, -875, -395); at (0.0392, -0.1842, 0.0221)
H18: force (-335, -407, -708); at (0.0100, -0.1580, 0.2606)
H19: force (-1405, 2351, 1808); at (-0.1156, 0.0780, 0.4543)
H20: force (-296, 429, -4067); at (-0.1565, 0.1439, 0.1444)

[N-]=[N+]=NC(=O)CCC1CC1

Energy above the relaxed shape: 396.3 kJ/mol

N1: force (-5875, -666, 3261); at (0.4899, 0.1230, -0.0711)
N2: force (3890, 1355, -1674); at (0.3858, 0.1133, -0.0137)
N3: force (5809, 4260, -904); at (0.2734, 0.1252, 0.0581)
C4: force (-9456, 13356, 13015); at (0.1951, 0.0259, 0.0288)
O5: force (4927, -20476, -13385); at (0.2107, -0.0631, -0.0218)
C6: force (2891, 1118, 1066); at (0.0565, 0.0332, 0.1166)
C7: force (-1161, 3431, -1274); at (-0.0457, -0.0730, 0.0842)
C8: force (3290, -4699, 279); at (-0.1004, -0.0360, -0.0572)
C9: force (-125, 1096, -787); at (-0.2357, -0.0911, -0.0862)
C10: force (-173, 4025, -1470); at (-0.2066, 0.0539, -0.0791)
H11: force (-944, 820, -1862); at (0.0969, 0.0231, 0.2267)
H12: force (-1017, -295, 1325); at (0.0332, 0.1353, 0.0800)
H13: force (2, 192, -180); at (-0.1272, -0.0659, 0.1574)
H14: force (1085, -1767, -164); at (-0.0147, -0.1715, 0.0893)
H15: force (-892, 973, 1049); at (-0.0269, -0.0669, -0.1387)
H16: force (-926, -1130, 1338); at (-0.2957, -0.1166, -0.0063)
H17: force (-161, -423, -638); at (-0.2585, -0.1305, -0.1815)
H18: force (-467, -1064, 857); at (-0.1964, 0.1221, -0.1687)
H19: force (-695, -105, 148); at (-0.2281, 0.1128, 0.0087)

CC[C@@H](O)Cl

Energy above the relaxed shape: 90.6 kJ/mol

C1: force (-2338, -2841, 5897); at (0.0247, -0.1390, -0.0664)
C2: force (1, 1671, -1209); at (-0.0330, -0.0056, -0.0589)
C3: force (114, -146, 73); at (0.0152, 0.0836, 0.0526)
O4: force (-25, -54, -40); at (-0.0268, 0.2130, 0.0269)
Cl5: force (12, -10, -39); at (-0.0509, 0.0269, 0.2121)
H6: force (-358, -601, -1614); at (-0.0173, -0.2076, -0.1326)
H7: force (1710, 226, -433); at (0.1266, -0.1515, -0.0480)
H8: force (1068, 1229, -2610); at (-0.0176, -0.1957, 0.0433)
H9: force (-261, 754, -26); at (0.0018, 0.0403, -0.1516)
H10: force (72, -215, -10); at (-0.1420, -0.0022, -0.0598)
H11: force (7, 6, 0); at (0.1232, 0.0772, 0.0660)
H12: force (-4, -20, 14); at (0.0033, 0.2700, 0.0980)

CC(C)[C@@H](O)/C=C/Cl

Energy above the relaxed shape: 49.0 kJ/mol

C1: force (197, -104, 83); at (-0.0740, 0.0003, 0.1573)
C2: force (2530, -1231, 997); at (0.0421, 0.0490, 0.0717)
C3: force (200, -137, 86); at (0.0561, 0.2005, 0.0809)
C4: force (283, -147, 102); at (0.0238, 0.0060, -0.0735)
O5: force (-20, 15, -22); at (0.1358, 0.0558, -0.1465)
C6: force (2, 3, 9); at (0.0159, -0.1428, -0.0889)
C7: force (-33, 3, -17); at (-0.0877, -0.2025, -0.1465)
Cl8: force (2, 1, -2); at (-0.0986, -0.3736, -0.1662)
H9: force (-2, 3, -10); at (-0.0608, 0.0323, 0.2606)
H10: force (-4, 32, -43); at (-0.1682, 0.0422, 0.1214)
H11: force (-4, 14, -1); at (-0.0831, -0.1082, 0.1563)
H12: force (-3078, 1529, -1193); at (0.1533, -0.0066, 0.1139)
H13: force (-2, 6, -3); at (0.1399, 0.2361, 0.0218)
H14: force (-39, -31, -15); at (-0.0347, 0.2489, 0.0443)
H15: force (-6, -1, -10); at (0.0707, 0.2309, 0.1845)
H16: force (-23, 33, 38); at (-0.0687, 0.0511, -0.1115)
H17: force (-11, 1, -5); at (0.1305, 0.0212, -0.2358)
H18: force (5, 16, 9); at (0.0999, -0.2009, -0.0527)
H19: force (4, -7, -1); at (-0.1736, -0.1492, -0.1844)